Bond lengths and angles (calculated, gas phase, atoms numbered as in the SMILES, hydrogens last)

**O/N=C(/Cc1ccc(F)cc1)c1ccncc1**

bond: length (Å)
O1-N2: 1.402
N2=C3: 1.281
C3-C4: 1.504
C4-C5: 1.510
C5:C6: 1.392
C6:C7: 1.392
C7:C8: 1.381
C8-F9: 1.343
C8:C10: 1.384
C10:C11: 1.388
C3-C12: 1.482
C12:C13: 1.392
C13:C14: 1.388
C14:N15: 1.336
N15:C16: 1.334
C16:C17: 1.390
C11:C5: 1.395
C17:C12: 1.392

angle: value (degrees)
O1-N2-C3: 112.4
N2-C3-C4: 116.0
N2-C3-C12: 125.6
C4-C3-C12: 118.3
C3-C4-C5: 110.9
C4-C5-C6: 121.4
C4-C5-C11: 119.7
C6-C5-C11: 118.9
C5-C6-C7: 121.0
C6-C7-C8: 118.4
C7-C8-F9: 118.9
C7-C8-C10: 122.3
F9-C8-C10: 118.8
C8-C10-C11: 118.4

**O/N=C(/Cc1ccco1)c1ccc(Cl)cc1**

bond: length (Å)
O1-N2: 1.401
N2=C3: 1.280
C3-C4: 1.509
C4-C5: 1.485
C5:C6: 1.356
C6:C7: 1.433
C7:C8: 1.354
C8:O9: 1.362
C3-C10: 1.483
C10:C11: 1.395
C11:C12: 1.388
C12:C13: 1.389
C13-Cl14: 1.732
C13:C15: 1.387
C15:C16: 1.390
O9:C5: 1.363
C16:C10: 1.395

angle: value (degrees)
O1-N2-C3: 112.1
N2-C3-C4: 115.2
N2-C3-C10: 124.8
C4-C3-C10: 119.9
C3-C4-C5: 113.2
C4-C5-C6: 133.3
C4-C5-O9: 116.5
C6-C5-O9: 110.1
C5-C6-C7: 106.4
C6-C7-C8: 106.0
C7-C8-O9: 110.6
C8-O9-C5: 106.9
C3-C10-C11: 119.7
C3-C10-C16: 121.0

**O/N=C(/Cc1cccs1)OC(F)(F)F**

bond: length (Å)
O1-N2: 1.388
N2=C3: 1.271
C3-C4: 1.496
C4-C5: 1.500
C5:C6: 1.366
C6:C7: 1.422
C7:C8: 1.364
C8:S9: 1.712
C3-O10: 1.382
O10-C11: 1.351
C11-F12: 1.316
C11-F13: 1.334
C11-F14: 1.332
S9:C5: 1.721

angle: value (degrees)
O1-N2-C3: 112.7
N2-C3-C4: 119.5
N2-C3-O10: 120.1
C4-C3-O10: 120.1
C3-C4-C5: 112.7
C4-C5-C6: 127.9
C4-C5-S9: 121.1
C6-C5-S9: 111.0
C5-C6-C7: 112.9
C6-C7-C8: 112.3
C7-C8-S9: 111.7
C8-S9-C5: 92.1
C3-O10-C11: 118.0
O10-C11-F12: 107.9

**O/N=C(\Cc1cccs1)OC(F)(F)F**

bond: length (Å)
O1-N2: 1.403
N2=C3: 1.268
C3-C4: 1.495
C4-C5: 1.501
C5:C6: 1.367
C6:C7: 1.422
C7:C8: 1.365
C8:S9: 1.712
C3-O10: 1.375
O10-C11: 1.363
C11-F12: 1.324
C11-F13: 1.323
C11-F14: 1.322
S9:C5: 1.720

angle: value (degrees)
O1-N2-C3: 110.4
N2-C3-C4: 128.6
N2-C3-O10: 119.6
C4-C3-O10: 111.7
C3-C4-C5: 111.3
C4-C5-C6: 127.4
C4-C5-S9: 121.5
C6-C5-S9: 111.1
C5-C6-C7: 112.9
C6-C7-C8: 112.3
C7-C8-S9: 111.8
C8-S9-C5: 92.1
C3-O10-C11: 120.3
O10-C11-F12: 112.6

**O/N=C(/Cc1cccs1)c1ccco1**

bond: length (Å)
O1-N2: 1.399
N2=C3: 1.286
C3-C4: 1.507
C4-C5: 1.500
C5:C6: 1.366
C6:C7: 1.423
C7:C8: 1.365
C8:S9: 1.713
C3-C10: 1.451
C10:C11: 1.367
C11:C12: 1.425
C12:C13: 1.356
C13:O14: 1.352
S9:C5: 1.722
O14:C10: 1.371

angle: value (degrees)
O1-N2-C3: 112.5
N2-C3-C4: 114.9
N2-C3-C10: 126.4
C4-C3-C10: 118.7
C3-C4-C5: 112.3
C4-C5-C6: 128.2
C4-C5-S9: 120.9
C6-C5-S9: 110.9
C5-C6-C7: 113.0
C6-C7-C8: 112.3
C7-C8-S9: 111.7
C8-S9-C5: 92.2
C3-C10-C11: 135.8
C3-C10-O14: 114.6

**O/N=C(\Cc1cccs1)c1ccco1**

bond: length (Å)
O1-N2: 1.401
N2=C3: 1.284
C3-C4: 1.506
C4-C5: 1.501
C5:C6: 1.367
C6:C7: 1.422
C7:C8: 1.365
C8:S9: 1.712
C3-C10: 1.456
C10:C11: 1.362
C11:C12: 1.427
C12:C13: 1.356
C13:O14: 1.358
S9:C5: 1.721
O14:C10: 1.365

angle: value (degrees)
O1-N2-C3: 111.3
N2-C3-C4: 124.8
N2-C3-C10: 115.9
C4-C3-C10: 119.3
C3-C4-C5: 111.3
C4-C5-C6: 127.4
C4-C5-S9: 121.7
C6-C5-S9: 110.9
C5-C6-C7: 113.0
C6-C7-C8: 112.2
C7-C8-S9: 111.7
C8-S9-C5: 92.2
C3-C10-C11: 133.4
C3-C10-O14: 116.4